## Isomers of C8H13NO2 (calculated, isolated molecules, 298.15 K, ±0.2 kcal/mol)

| isomer | ΔH relative to the lowest isomer listed (kcal/mol) |
| --- | --- |
| C=CCCN(C)/C=C/C(=O)O | 0.0 |
| C=CCCN(C)/C=C\C(=O)O | 5.3 |